**Calculated conformers of CN[C@H]1Cc2csnc2[C@@H](OC(F)(F)F)C1 (gas phase, atoms numbered as in the SMILES, hydrogens last, ±0.4 kJ/mol)**

| conformer | shape | relative energy (kJ/mol) |
| --- | --- | --- |
| 1 | C1-N2-C3-C4 68°; C9-C10-O11-C12 -128°; C10-O11-C12-F13 62° | 0.0 |
| 2 | C1-N2-C3-C4 164°; C9-C10-O11-C12 -132°; C10-O11-C12-F13 63° | 0.7 |
| 3 | C1-N2-C3-C4 57°; C9-C10-O11-C12 -136°; C10-O11-C12-F13 63°; hydrogen bond N2-H···O11 2.23 Å | 2.1 |
| 4 | C1-N2-C3-C4 60°; C9-C10-O11-C12 -127°; C10-O11-C12-F13 -178° | 3.2 |